# Bonds broken and formed, computed (isolated molecules, 298.15 K, bond dissociation enthalpies in kJ/mol, from a machine-learned potential, ±2 kJ/mol)

CC(=O)NN1CC(S)CC1=O + C → CNC(C)=O + O=C1CC(S)CN1; broken N-N in CC(=O)NN1CC(S)CC1=O 344.6, C-H in C 438.0; formed N-C in CNC(C)=O 394.4, N-H in O=C1CC(S)CN1 453.6; ΔH 782.6 - 848.0 = -65.4 kJ/mol

CC(=O)NN1CC(c2ccccc2)CC1=O + N → NN1CC(c2ccccc2)CC1=O + CC(N)=O; broken N-N in CC(=O)NN1CC(c2ccccc2)CC1=O 345.4, N-H in N 448.6; formed N-N in NN1CC(c2ccccc2)CC1=O 317.4, N-H in CC(N)=O 466.9; ΔH 794.0 - 784.3 = 9.7 kJ/mol